Calculated isomers (gas phase, 298.15 K, ±0.3 kcal/mol)

**C3H6BClO3**

isomer                 relative enthalpy (kcal/mol)
OB(O)C/C(O)=C/Cl       0.0
OB(O)CO/C=C\Cl         19.7
OB(O)/C=C/[C@@H](O)Cl  6.8

**C12H15O3P**

isomer                      relative enthalpy (kcal/mol)
CP(C)/C=C/C(=O)OCOc1ccccc1  0.0
CP(C)/C=C\C(=O)OCOc1ccccc1  1.6